## Geometry (computed, gas phase, Å, at the energy minimum)

### N[C@@H]1CC[C@@H](C(F)(F)F)C1=O, C6H8F3NO

Rotational constants (GHz): 2.037, 0.798, 0.662

19
N[C@@H]1CC[C@@H](C(F)(F)F)C1=O
N -0.023 2.576 0.909
C 0.355 1.285 0.385
C 0.120 1.106 -1.109
C 0.226 -0.408 -1.318
C -0.477 -1.010 -0.094
C 0.105 -2.325 0.353
F 1.371 -2.180 0.774
F -0.587 -2.874 1.347
F 0.128 -3.207 -0.657
C -0.366 0.079 0.985
O -0.830 0.020 2.093
H 0.105 2.587 1.913
H -1.012 2.731 0.752
H 1.420 1.123 0.588
H -0.886 1.456 -1.358
H 0.827 1.669 -1.712
H -0.214 -0.744 -2.252
H 1.275 -0.704 -1.318
H -1.538 -1.178 -0.280

### N[C@@H]1CC[C@H](C(F)F)C1=O, C6H9F2NO

Rotational constants (GHz): 2.302, 0.973, 0.858

19
N[C@@H]1CC[C@H](C(F)F)C1=O
N 2.640 -0.097 0.026
C 1.332 0.330 0.463
C 0.489 -0.759 1.118
C -0.936 -0.187 1.116
C -1.050 0.606 -0.196
C -1.760 -0.137 -1.299
F -1.209 -1.374 -1.458
F -3.063 -0.331 -0.973
C 0.398 0.861 -0.620
O 0.737 1.347 -1.670
H 2.541 -0.863 -0.629
H 3.089 0.652 -0.485
H 1.453 1.153 1.180
H 0.532 -1.658 0.501
H 0.846 -1.013 2.113
H -1.698 -0.959 1.191
H -1.066 0.489 1.960
H -1.562 1.561 -0.081
H -1.712 0.378 -2.257

### N[C@@H]1CC[C@H](Cc2ccccc2)C1=O, C12H15NO

Rotational constants (GHz): 1.106, 0.552, 0.510

29
N[C@@H]1CC[C@H](Cc2ccccc2)C1=O
N -0.308 2.916 -0.686
C -1.280 1.945 -0.234
C -0.952 1.217 1.066
C -1.816 -0.052 0.990
C -1.786 -0.476 -0.489
C -0.807 -1.615 -0.831
C 0.587 -1.387 -0.312
C 1.493 -0.593 -1.019
C 2.754 -0.324 -0.502
C 3.134 -0.849 0.729
C 2.248 -1.657 1.432
C 0.987 -1.925 0.912
C -1.403 0.802 -1.226
O -1.187 0.898 -2.411
H -0.488 3.829 -0.296
H -0.363 2.990 -1.696
H -2.303 2.349 -0.149
H 0.110 0.965 1.062
H -1.160 1.816 1.951
H -1.452 -0.834 1.653
H -2.839 0.180 1.287
H -2.773 -0.778 -0.844
H -0.790 -1.722 -1.917
H -1.204 -2.541 -0.413
H 1.202 -0.177 -1.975
H 3.439 0.299 -1.060
H 4.113 -0.636 1.132
H 2.539 -2.081 2.384
H 0.304 -2.561 1.461

### N[C@@H]1CC[C@H](S)C1=O, C5H9NOS

Rotational constants (GHz): 2.495, 1.448, 1.156

17
N[C@@H]1CC[C@H](S)C1=O
N 2.190 -0.249 0.808
C 0.910 -0.642 0.261
C 0.634 -0.138 -1.150
C -0.887 -0.273 -1.290
C -1.439 0.157 0.072
S -1.631 1.968 0.089
C -0.322 -0.190 1.049
O -0.384 -0.094 2.250
H 2.252 0.762 0.817
H 2.246 -0.543 1.776
H 0.861 -1.738 0.253
H 0.927 0.911 -1.221
H 1.182 -0.695 -1.905
H -1.152 -1.318 -1.463
H -1.295 0.311 -2.113
H -2.380 -0.312 0.347
H -1.711 2.083 1.420

### N[C@@H]1CC[C@@H](c2ccc(F)cc2)C1=O, C11H12FNO

Rotational constants (GHz): 1.887, 0.345, 0.305

26
N[C@@H]1CC[C@@H](c2ccc(F)cc2)C1=O
N 1.521 1.682 -3.078
C 1.237 1.486 -1.673
C 2.405 1.035 -0.803
C 1.702 0.414 0.408
C 0.569 -0.410 -0.211
C -0.610 -0.766 0.659
C -0.637 -0.453 2.016
C -1.725 -0.798 2.814
C -2.785 -1.462 2.231
F -3.839 -1.801 2.993
C -2.794 -1.795 0.889
C -1.700 -1.447 0.108
C 0.222 0.370 -1.483
O -0.666 0.123 -2.260
H 1.838 2.622 -3.263
H 0.670 1.532 -3.608
H 0.775 2.361 -1.188
H 3.076 1.848 -0.534
H 2.977 0.284 -1.350
H 1.288 1.210 1.031
H 2.366 -0.184 1.029
H 1.005 -1.340 -0.597
H 0.197 0.059 2.474
H -1.751 -0.562 3.867
H -3.642 -2.317 0.472
H -1.697 -1.693 -0.943

### N[C@@H]1CC[C@H](c2ccc(F)cc2)C1=O, C11H12FNO

Rotational constants (GHz): 1.668, 0.364, 0.353

26
N[C@@H]1CC[C@H](c2ccc(F)cc2)C1=O
N 1.914 2.165 -0.658
C 2.472 0.824 -0.463
C 2.218 -0.034 -1.697
C 0.750 -0.458 -1.567
C 0.577 -0.753 -0.071
C -0.819 -0.639 0.468
C -1.478 -1.741 1.004
C -2.777 -1.635 1.495
C -3.398 -0.404 1.441
F -4.652 -0.287 1.912
C -2.775 0.717 0.921
C -1.481 0.590 0.435
C 1.572 0.197 0.602
O 1.623 0.458 1.777
H 2.434 2.659 -1.371
H 1.999 2.694 0.201
H 3.514 0.818 -0.135
H 2.423 0.503 -2.622
H 2.868 -0.911 -1.667
H 0.499 -1.316 -2.187
H 0.100 0.368 -1.850
H 0.959 -1.759 0.138
H -0.974 -2.698 1.044
H -3.298 -2.483 1.913
H -3.297 1.662 0.905
H -0.974 1.459 0.032